Dissociation curves (calculated, isolated molecules, molecules kept rigid in the shapes that they have in contact, zero with the same shapes far apart, from a machine-learned potential, ±0.4 kJ/mol)

C=CC(=C)C and CBr, C···Br

distance (Å)  energy (kJ/mol)
3.53          -7.6
3.73          -12.1
3.93          -13.2
4.13          -12.6
4.33          -11.3
4.63          -8.9
4.93          -6.8
5.43          -4.2
5.93          -2.6
6.93          -1.1
7.93          -0.5
9.93          -0.2

[SiH3]N1CC1 and CC#N, N···C

distance (Å)  energy (kJ/mol)
2.89          -11.5
3.09          -19.1
3.29          -20.9
3.49          -19.9
3.69          -17.7
3.99          -14.1
4.29          -10.9
4.79          -7.1
5.29          -4.7
6.29          -2.3
7.29          -1.3
9.29          -0.5

O[C@@H]([SiH3])S and Oc1ccccc1, S···C

distance (Å)  energy (kJ/mol)
3.15          -14.4
3.35          -24.5
3.55          -26.9
3.75          -25.5
3.95          -22.3
4.25          -17.0
4.55          -12.4
5.05          -7.0
5.55          -4.0
6.55          -1.4
7.55          -0.6
9.55          -0.1

CSC(=O)CCl and S, Cl···S

distance (Å)  energy (kJ/mol)
3.51          -11.7
3.71          -17.1
3.91          -18.4
4.11          -17.6
4.31          -15.8
4.61          -12.7
4.91          -9.8
5.41          -6.2
5.91          -4.0
6.91          -1.8
7.91          -0.9
9.91          -0.3

CO[C@@H](O)S and c1cc[nH]c1, S···N

distance (Å)  energy (kJ/mol)
3.12          -22.0
3.32          -32.3
3.52          -34.8
3.72          -33.3
3.92          -29.9
4.22          -23.8
4.52          -18.3
5.02          -11.3
5.52          -7.0
6.52          -2.7
7.52          -1.2
9.52          -0.3

C/N=C/CCF and C#N, N···H

distance (Å)  energy (kJ/mol)
1.67          -13.9
1.87          -26.1
2.07          -28.9
2.27          -27.3
2.47          -24.2
2.77          -18.9
3.07          -14.3
3.57          -9.0
4.07          -5.7
5.07          -2.6
6.07          -1.3
8.07          -0.4